## Enthalpies of isomers (calculated, isolated molecules, 298.15 K)

### C7H11NO (±0.19 kcal/mol)

| isomer | enthalpy above the lowest of these (kcal/mol) |
| --- | --- |
| C=C(C)[C@@H]1N[C@H]1C(C)=O | 0.0 |
| C=C(C)[C@@H]1N[C@@H]1C(C)=O | 2.6 |

### C6H9F3N2O (±0.5 kcal/mol)

| isomer | enthalpy above the lowest of these (kcal/mol) |
| --- | --- |
| NC(=O)N1CC[C@@H](C(F)(F)F)C1 | 0.0 |
| O=CN1CCN(C(F)(F)F)CC1 | 17.8 |
| CC(=O)NC/N=C/CC(F)(F)F | 19.0 |
| C=CCNC(=O)NCC(F)(F)F | 19.1 |
| CC(=O)NC/C=N/CC(F)(F)F | 19.9 |
| CN(C)/C=N/C(=O)CC(F)(F)F | 22.3 |
| N#CC[C@@H](CN)COC(F)(F)F | 26.5 |
| CN(C)CC(=O)/N=C/C(F)(F)F | 49.2 |

### C8H9NO3 (±0.2 kcal/mol)

| isomer | enthalpy above the lowest of these (kcal/mol) |
| --- | --- |
| C=C[C@@H](OC(=O)CC#N)[C@@H]1CO1 | 0.0 |
| C=C[C@@H](OC(=O)CC#N)[C@H]1CO1 | 0.4 |